## Computed heats of reaction (gas phase, 298.15 K, ±3 kJ/mol)

reaction: heat of reaction (kJ/mol)
C=CC1CCCC(C(=O)OC)O1 + bromine (BrBr) ⇌ COC(=O)C1CCCC(C(Br)CBr)O1: -125.5
C=CC1CCCC(C(=O)OC)O1 + hydrogen ([H][H]) ⇌ CCC1CCCC(C(=O)OC)O1: -132.2
C=CC1CCCC(C(=O)OC)O1 + hydrogen bromide (Br) ⇌ COC(=O)C1CCCC(C(C)Br)O1: -84.2
C=CC1CCCC(C(=O)OC)O1 + methane (C) ⇌ C=CC1CCCC(C)O1 + methyl formate (COC=O): 17.3
C=CC1CCCC(C(=O)OC)O1 + hydrogen chloride (Cl) ⇌ COC(=O)C1CCCC(C(C)Cl)O1: -74.7
C=CC1CCCC(C(=O)OC)O1 + hydrogen chloride (Cl) ⇌ COC(=O)C1CCCC(CCCl)O1: -71.5
C=CC1CCCC(C(=O)OC)O1 + chlorine (ClCl) ⇌ C=CC1CCCC(C(=O)OCCl)O1 + hydrogen chloride (Cl): -114.9
C=CC1CCCC(C(=O)OC)O1 + water (O) ⇌ COC(=O)C1CCCC(C(C)O)O1: -63.9
C=CC1CCCC(C(F)(F)F)O1 + methane (C) ⇌ C=CC1CCCC(C)O1 + fluoroform (FC(F)F): 22.1
C=CC1CCCC(C(F)(F)F)O1 + chlorine (ClCl) ⇌ C=CC1OC(C(F)(F)F)CCC1Cl + hydrogen chloride (Cl): -126.5
C=CC1CCCC(C(F)(F)F)O1 + hydrogen chloride (Cl) ⇌ FC(F)(F)C1CCCC(CCCl)O1: -71.6
C=CC1CCCC(C(F)(F)F)O1 + water (O) ⇌ CC(O)C1CCCC(C(F)(F)F)O1: -62.4
C=CC1CCCC(C(F)(F)F)O1 + hydrogen ([H][H]) ⇌ CCC1CCCC(C(F)(F)F)O1: -133.5
C=CC1CCCC(C(F)(F)F)O1 + bromine (BrBr) ⇌ FC(F)(F)C1CCCC(C(Br)CBr)O1: -125.2
C=CC1CCCC(C(F)(F)F)O1 + 1,3-butadiene (C=CC=C) ⇌ FC(F)(F)C1CCCC(C2CC=CCC2)O1: -170.9
C=CC1CCCC(C=C)O1 + chlorine (ClCl) ⇌ C=CC1CCCC(Cl)(C=C)O1 + hydrogen chloride (Cl): -143.9
C=CC1CCCC(C=C)O1 + hydrogen ([H][H]) ⇌ C=CC1CCCC(CC)O1: -132.7
C=CC1CCCC(C=C)O1 + hydrogen chloride (Cl) ⇌ C=CC1CCCC(CCCl)O1: -67.4
C=CC1CCCC(C=C)O1 + bromine (BrBr) ⇌ C=CC1CCCC(C(Br)CBr)O1: -121.4
C=CC1CCCC(C=C)O1 + chlorine (ClCl) ⇌ C=CC1CC(Cl)CC(C=C)O1 + hydrogen chloride (Cl): -131.8
C=CC1CCCC(C=C)O1 + water (O) ⇌ C=CC1CCCC(CCO)O1: -48.9
C=CC1CCCC(C=C)O1 + water (O) ⇌ C=CC1CCCC(C(C)O)O1: -62.5
C=CC1CCCC(C=C)O1 + hydrogen bromide (Br) ⇌ C=CC1CCCC(C(C)Br)O1: -80.1
C=CC1CCCC(C=O)O1 + methane (C) ⇌ C=CC1CCCC(C)O1 + formaldehyde (C=O): 32.4
C=CC1CCCC(C=O)O1 + hydrogen chloride (Cl) ⇌ CC(Cl)C1CCCC(C=O)O1: -71.2
C=CC1CCCC(C=O)O1 + hydrogen ([H][H]) ⇌ C=CC1CCCC(CO)O1: -86.2
C=CC1CCCC(C=O)O1 + water (O) ⇌ C=CC1CCCC(C(O)O)O1: -38.6
C=CC1CCCC(C=O)O1 + methane (C) ⇌ ethylene (C=C) + CC1CCCC(C=O)O1: 14.1
C=CC1CCCC(C=O)O1 + water (O) ⇌ CC(O)C1CCCC(C=O)O1: -61.3
C=CC1CCCC(C=O)O1 + hydrogen peroxide (OO) ⇌ C=CC1CCCC(C(=O)O)O1 + water (O): -368.5
C=CC1CCCC(C=O)O1 + water (O) ⇌ O=CC1CCCC(CCO)O1: -46.4
C=CC1CCCC(CN)O1 + methane (C) ⇌ ethylene (C=C) + CC1CCCC(CN)O1: 14.8
C=CC1CCCC(CN)O1 + hydrogen bromide (Br) ⇌ NCC1CCCC(CCBr)O1: -74.6
C=CC1CCCC(CN)O1 + hydrogen chloride (Cl) ⇌ NCC1CCCC(CCCl)O1: -62.0
C=CC1CCCC(CN)O1 + hydrogen ([H][H]) ⇌ CCC1CCCC(CN)O1: -132.3
C=CC1CCCC(CN)O1 + water (O) ⇌ NCC1CCCC(CCO)O1: -43.8
C=CC1CCCC(CN)O1 + hydrogen bromide (Br) ⇌ CC(Br)C1CCCC(CN)O1: -84.3
C=CC1CCCC(CN)O1 + chlorine (ClCl) ⇌ C=CC1CCC(Cl)C(CN)O1 + hydrogen chloride (Cl): -130.9
C=CC1CCCC(CN)O1 + water (O) ⇌ CC(O)C1CCCC(CN)O1: -59.1
C=CC1CCCC(CO)O1 + water (O) ⇌ CC(O)C1CCCC(CO)O1: -59.6
C=CC1CCCC(CO)O1 ⇌ C=CC1CCCC(C=O)O1 + hydrogen ([H][H]): 86.2
C=CC1CCCC(CO)O1 + hydrogen chloride (Cl) ⇌ CC(Cl)C1CCCC(CO)O1: -75.7
C=CC1CCCC(CO)O1 + methane (C) ⇌ ethylene (C=C) + CC1CCCC(CO)O1: 14.4
C=CC1CCCC(CO)O1 + water (O) ⇌ OCCC1CCCC(CO)O1: -40.0
C=CC1CCCC(CO)O1 + chlorine (ClCl) ⇌ C=CC1CCC(Cl)C(CO)O1 + hydrogen chloride (Cl): -127.8
C=CC1CCCC(CO)O1 + 1,3-butadiene (C=CC=C) ⇌ OCC1CCCC(C2CC=CCC2)O1: -156.9
C=CC1CCCC(CO)O1 + chlorine (ClCl) ⇌ C=CC1OC(CO)CCC1Cl + hydrogen chloride (Cl): -128.4
C=CC1CCCC(Cc2ccccc2)O1 + hydrogen bromide (Br) ⇌ CC(Br)C1CCCC(Cc2ccccc2)O1: -78.9
C=CC1CCCC(Cc2ccccc2)O1 + nitric acid (O[N+](=O)[O-]) ⇌ C=CC1CCCC(Cc2ccc([N+](=O)[O-])cc2)O1 + water (O): -123.0
C=CC1CCCC(Cc2ccccc2)O1 + chlorine (ClCl) ⇌ C=CC1CCCC(Cc2ccc(Cl)cc2)O1 + hydrogen chloride (Cl): -122.3
C=CC1CCCC(Cc2ccccc2)O1 + chlorine (ClCl) ⇌ C=CC1CCCC(Cc2cccc(Cl)c2)O1 + hydrogen chloride (Cl): -124.1
C=CC1CCCC(Cc2ccccc2)O1 + hydrogen chloride (Cl) ⇌ CC(Cl)C1CCCC(Cc2ccccc2)O1: -75.4
C=CC1CCCC(Cc2ccccc2)O1 + hydrogen bromide (Br) ⇌ BrCCC1CCCC(Cc2ccccc2)O1: -79.0
C=CC1CCCC(Cc2ccccc2)O1 + water (O) ⇌ OCCC1CCCC(Cc2ccccc2)O1: -38.9
C=CC1CCCC(Cc2ccccc2)O1 + hydrogen ([H][H]) ⇌ CCC1CCCC(Cc2ccccc2)O1: -133.4
C=CC1CCCC(F)O1 + methane (C) ⇌ ethylene (C=C) + CC1CCCC(F)O1: 13.7
C=CC1CCCC(F)O1 + water (O) ⇌ OCCC1CCCC(F)O1: -39.4
C=CC1CCCC(F)O1 + hydrogen ([H][H]) ⇌ CCC1CCCC(F)O1: -133.0
C=CC1CCCC(F)O1 + hydrogen bromide (Br) ⇌ FC1CCCC(CCBr)O1: -74.3
C=CC1CCCC(F)O1 + chlorine (ClCl) ⇌ C=CC1CCCC(F)(Cl)O1 + hydrogen chloride (Cl): -134.3
C=CC1CCCC(F)O1 + hydrogen chloride (Cl) ⇌ FC1CCCC(CCCl)O1: -64.9
C=CC1CCCC(F)O1 + chlorine (ClCl) ⇌ C=CC1(Cl)CCCC(F)O1 + hydrogen chloride (Cl): -131.3
C=CC1CCCC(F)O1 + hydrogen bromide (Br) ⇌ CC(Br)C1CCCC(F)O1: -83.8